**Conformers (calculated, gas phase, atoms numbered as in the SMILES, hydrogens last, machine-learned potential, ±0.4 kJ/mol)**

NCN[C@@]1(S)[C@H](C(F)F)NC[C@@H](O)O[C@@H]1S(N)(=O)=O:

conformer: shape | relative energy (kJ/mol)
- 1: H20-N1-C2-N3 134°; N1-C2-N3-C4 74°; C2-N3-C4-S5 -13°; N3-C4-S5-H25 63°; C4-C6-C7-F8 -75°; hydrogen bond N3-H···O18 1.99 Å; hydrogen bond N17-H···N1 1.98 Å | 0.00
- 2: H20-N1-C2-N3 89°; N1-C2-N3-C4 -169°; C2-N3-C4-S5 -159°; N3-C4-S5-H25 -77°; C4-C6-C7-F8 44° | 6.33
- 3: H20-N1-C2-N3 59°; N1-C2-N3-C4 -87°; C2-N3-C4-S5 24°; N3-C4-S5-H25 180°; C4-C6-C7-F8 179°; hydrogen bond O13-H···O18 2.27 Å | 6.96
- 4: H20-N1-C2-N3 161°; N1-C2-N3-C4 92°; C2-N3-C4-S5 -23°; N3-C4-S5-H25 -90°; C4-C6-C7-F8 -75°; hydrogen bond N3-H···O19 2.06 Å | 15.58
- 5: H20-N1-C2-N3 -58°; N1-C2-N3-C4 93°; C2-N3-C4-S5 -167°; N3-C4-S5-H25 -83°; C4-C6-C7-F8 36° | 18.73

O=C[C@@H](/C=C/Oc1ccccc1)c1ccco1:

- 1: O1-C2-C3-C4 107°; C2-C3-C4-C5 125°; C4-C5-O6-C7 153°; C5-O6-C7-C8 155°; C2-C3-C13-C14 122° | 0.00
- 2: O1-C2-C3-C4 104°; C2-C3-C4-C5 123°; C4-C5-O6-C7 150°; C5-O6-C7-C8 -25°; C2-C3-C13-C14 122° | 0.01
- 3: O1-C2-C3-C4 114°; C2-C3-C4-C5 -109°; C4-C5-O6-C7 -152°; C5-O6-C7-C8 28°; C2-C3-C13-C14 108° | 0.79
- 4: O1-C2-C3-C4 4°; C2-C3-C4-C5 -127°; C4-C5-O6-C7 150°; C5-O6-C7-C8 155°; C2-C3-C13-C14 -116° | 1.79
- 5: O1-C2-C3-C4 6°; C2-C3-C4-C5 33°; C4-C5-O6-C7 150°; C5-O6-C7-C8 -24°; C2-C3-C13-C14 -107° | 1.89

c1ccc2cc(/N=N/c3nnc[nH]3)ncc2c1:

- 1: C5-C6-N7-N8 -5°; N7-N8-C9-N10 -180° | 0.00
- 2: C5-C6-N7-N8 179°; N7-N8-C9-N10 0° | 17.36

C#Cc1c(O)cccc1[P@@](C)CCCO:

- 1: C3-C4-O5-H17 -1°; C8-C9-P10-C11 7°; C9-P10-C12-C13 -47°; P10-C12-C13-C14 178°; C12-C13-C14-O15 178° | 0.00
- 2: C3-C4-O5-H17 0°; C8-C9-P10-C11 131°; C9-P10-C12-C13 68°; P10-C12-C13-C14 65°; C12-C13-C14-O15 -75° | 0.16
- 3: C3-C4-O5-H17 -1°; C8-C9-P10-C11 -16°; C9-P10-C12-C13 72°; P10-C12-C13-C14 177°; C12-C13-C14-O15 -62° | 1.41
- 4: C3-C4-O5-H17 0°; C8-C9-P10-C11 -107°; C9-P10-C12-C13 -177°; P10-C12-C13-C14 -176°; C12-C13-C14-O15 -66° | 3.16
- 5: C3-C4-O5-H17 -1°; C8-C9-P10-C11 2°; C9-P10-C12-C13 -50°; P10-C12-C13-C14 89°; C12-C13-C14-O15 61° | 3.56

C=CCN(C)[C@@H]1C[C@@]2(S(C)(=O)=O)CSC[C@H]12:

- 1: C1-C2-C3-N4 127°; C2-C3-N4-C5 -71°; C3-N4-C6-C7 -71°; C7-C8-S9-C10 133° | 0.00
- 2: C1-C2-C3-N4 -15°; C2-C3-N4-C5 -76°; C3-N4-C6-C7 -75°; C7-C8-S9-C10 136° | 3.25
- 3: C1-C2-C3-N4 118°; C2-C3-N4-C5 72°; C3-N4-C6-C7 -65°; C7-C8-S9-C10 132° | 5.75
- 4: C1-C2-C3-N4 -112°; C2-C3-N4-C5 69°; C3-N4-C6-C7 -61°; C7-C8-S9-C10 -116° | 5.77
- 5: C1-C2-C3-N4 115°; C2-C3-N4-C5 -63°; C3-N4-C6-C7 160°; C7-C8-S9-C10 134° | 7.51

Cn1nnnc1OCC/N=C/[C@@H]1CNCC[C@H](C=O)C1:

- 1: N5-C6-O7-C8 -6°; C6-O7-C8-C9 -67°; O7-C8-C9-N10 -52°; C8-C9-N10-C11 111°; N10-C11-C12-C13 106° | 0.00
- 2: N5-C6-O7-C8 2°; C6-O7-C8-C9 79°; O7-C8-C9-N10 175°; C8-C9-N10-C11 123°; N10-C11-C12-C13 9° | 2.21
- 3: N5-C6-O7-C8 -3°; C6-O7-C8-C9 -74°; O7-C8-C9-N10 -58°; C8-C9-N10-C11 108°; N10-C11-C12-C13 111° | 3.47
- 4: N5-C6-O7-C8 0°; C6-O7-C8-C9 -80°; O7-C8-C9-N10 -178°; C8-C9-N10-C11 -116°; N10-C11-C12-C13 6° | 6.00
- 5: N5-C6-O7-C8 -4°; C6-O7-C8-C9 -75°; O7-C8-C9-N10 -61°; C8-C9-N10-C11 118°; N10-C11-C12-C13 6° | 7.08